## Computed proton affinities (isolated molecules, 298.15 K, machine-learned potential, ±2 kJ/mol)

### CCc1ccc(O)cc1

| ion formed | atom | proton affinity (kJ/mol) |
| --- | --- | --- |
| CCc1ccc([OH2+])cc1 | O | 756 |

### CC(=O)C1CCOC1

| ion formed | atom | proton affinity (kJ/mol) |
| --- | --- | --- |
| CC(=[OH+])C1CCOC1 | O | 868 |
| CC(=O)C1CC[OH+]C1 | O | 864 |

### N#Cc1cc2ccc(C(=O)O)cc2o1

| ion formed | atom | proton affinity (kJ/mol) |
| --- | --- | --- |
| N#Cc1cc2ccc(C(O)=[OH+])cc2o1 | O | 810 |
| [NH+]#Cc1cc2ccc(C(=O)O)cc2o1 | N | 786 |

### COCC(N)CCC#N

| ion formed | atom | proton affinity (kJ/mol) |
| --- | --- | --- |
| COCC([NH3+])CCC#N | N | 939 |
| COCC(N)CCC#[NH+] | N | 823 |

### CC(=O)CC1CCC1=O

| ion formed | atom | proton affinity (kJ/mol) |
| --- | --- | --- |
| CC(=[OH+])CC1CCC1=O | O | 886 |

### Cc1ccc(CC(=O)S)cc1

| ion formed | atom | proton affinity (kJ/mol) |
| --- | --- | --- |
| Cc1ccc(CC(=[OH+])S)cc1 | O | 846 |
| Cc1ccc(CC(=O)[SH2+])cc1 | S | 790 |

### CN(C)c1csc(Br)n1

| ion formed | atom | proton affinity (kJ/mol) |
| --- | --- | --- |
| C[NH+](C)c1csc(Br)n1 | N | 913 |
| CN(C)c1csc(Br)[nH+]1 | N | 909 |

### C#Cc1cncc(O)c1

| ion formed | atom | proton affinity (kJ/mol) |
| --- | --- | --- |
| C#Cc1c[nH+]cc(O)c1 | N | 923 |
| C#Cc1cncc([OH2+])c1 | O | 709 |